# Effects of one substituent, calculated (gas phase, 298.15 K, ±0.7 kcal/mol)

## Bond dissociation enthalpy

{"substituent": "H", "molecule": "c1ccc(-c2ccncc2)cc1 ((4-pyridyl)benzene)", "product": "[c]1cc(-c2ccccc2)ccn1 + [H]", "bond_dissociation_enthalpy_kcal_per_mol": 107.4}
{"substituent": "methyl", "molecule": "Cc1cnccc1-c1ccccc1", "product": "Cc1cn[c]cc1-c1ccccc1 + [H]", "bond_dissociation_enthalpy_kcal_per_mol": 107.4}
{"substituent": "tert-butyl", "molecule": "CC(C)(C)c1cnccc1-c1ccccc1", "product": "CC(C)(C)c1cn[c]cc1-c1ccccc1 + [H]", "bond_dissociation_enthalpy_kcal_per_mol": 107.4}
{"substituent": "hydroxymethyl", "molecule": "OCc1cnccc1-c1ccccc1", "product": "OCc1cn[c]cc1-c1ccccc1 + [H]", "bond_dissociation_enthalpy_kcal_per_mol": 107.4}
{"substituent": "ethyl", "molecule": "CCc1cnccc1-c1ccccc1", "product": "CCc1cn[c]cc1-c1ccccc1 + [H]", "bond_dissociation_enthalpy_kcal_per_mol": 107.4}
{"substituent": "cyclopropyl", "molecule": "c1ccc(-c2ccncc2C2CC2)cc1", "product": "[c]1cc(-c2ccccc2)c(C2CC2)cn1 + [H]", "bond_dissociation_enthalpy_kcal_per_mol": 107.5}
{"substituent": "isopropyl", "molecule": "CC(C)c1cnccc1-c1ccccc1", "product": "CC(C)c1cn[c]cc1-c1ccccc1 + [H]", "bond_dissociation_enthalpy_kcal_per_mol": 107.5}
{"substituent": "formyl", "molecule": "O=Cc1cnccc1-c1ccccc1", "product": "O=Cc1cn[c]cc1-c1ccccc1 + [H]", "bond_dissociation_enthalpy_kcal_per_mol": 107.6}
{"substituent": "methylthio", "molecule": "CSc1cnccc1-c1ccccc1", "product": "CSc1cn[c]cc1-c1ccccc1 + [H]", "bond_dissociation_enthalpy_kcal_per_mol": 107.6}
{"substituent": "aminomethyl", "molecule": "NCc1cnccc1-c1ccccc1", "product": "NCc1cn[c]cc1-c1ccccc1 + [H]", "bond_dissociation_enthalpy_kcal_per_mol": 107.6}
{"substituent": "phenyl", "molecule": "c1ccc(-c2ccncc2-c2ccccc2)cc1", "product": "[c]1cc(-c2ccccc2)c(-c2ccccc2)cn1 + [H]", "bond_dissociation_enthalpy_kcal_per_mol": 107.6}
{"substituent": "acetyl", "molecule": "CC(=O)c1cnccc1-c1ccccc1", "product": "CC(=O)c1cn[c]cc1-c1ccccc1 + [H]", "bond_dissociation_enthalpy_kcal_per_mol": 107.7}
{"substituent": "carbamoyl", "molecule": "NC(=O)c1cnccc1-c1ccccc1", "product": "NC(=O)c1cn[c]cc1-c1ccccc1 + [H]", "bond_dissociation_enthalpy_kcal_per_mol": 107.7}
{"substituent": "methoxycarbonyl", "molecule": "COC(=O)c1cnccc1-c1ccccc1", "product": "COC(=O)c1cn[c]cc1-c1ccccc1 + [H]", "bond_dissociation_enthalpy_kcal_per_mol": 107.7}
{"substituent": "acetamido", "molecule": "CC(=O)Nc1cnccc1-c1ccccc1", "product": "CC(=O)Nc1cn[c]cc1-c1ccccc1 + [H]", "bond_dissociation_enthalpy_kcal_per_mol": 107.7}
{"substituent": "vinyl", "molecule": "C=Cc1cnccc1-c1ccccc1", "product": "C=Cc1cn[c]cc1-c1ccccc1 + [H]", "bond_dissociation_enthalpy_kcal_per_mol": 107.7}
{"substituent": "trifluoromethyl", "molecule": "FC(F)(F)c1cnccc1-c1ccccc1", "product": "FC(F)(F)c1cn[c]cc1-c1ccccc1 + [H]", "bond_dissociation_enthalpy_kcal_per_mol": 107.7}
{"substituent": "methylsulfonyl", "molecule": "CS(=O)(=O)c1cnccc1-c1ccccc1", "product": "CS(=O)(=O)c1cn[c]cc1-c1ccccc1 + [H]", "bond_dissociation_enthalpy_kcal_per_mol": 107.7}
{"substituent": "carboxy", "molecule": "O=C(O)c1cnccc1-c1ccccc1", "product": "O=C(O)c1cn[c]cc1-c1ccccc1 + [H]", "bond_dissociation_enthalpy_kcal_per_mol": 107.7}
{"substituent": "dimethylamino", "molecule": "CN(C)c1cnccc1-c1ccccc1", "product": "CN(C)c1cn[c]cc1-c1ccccc1 + [H]", "bond_dissociation_enthalpy_kcal_per_mol": 107.8}
{"substituent": "ethynyl", "molecule": "C#Cc1cnccc1-c1ccccc1", "product": "C#Cc1cn[c]cc1-c1ccccc1 + [H]", "bond_dissociation_enthalpy_kcal_per_mol": 107.9}
{"substituent": "bromo", "molecule": "Brc1cnccc1-c1ccccc1", "product": "Brc1cn[c]cc1-c1ccccc1 + [H]", "bond_dissociation_enthalpy_kcal_per_mol": 108.1}
{"substituent": "cyano", "molecule": "N#Cc1cnccc1-c1ccccc1", "product": "N#Cc1cn[c]cc1-c1ccccc1 + [H]", "bond_dissociation_enthalpy_kcal_per_mol": 108.1}
{"substituent": "acetoxy", "molecule": "CC(=O)Oc1cnccc1-c1ccccc1", "product": "CC(=O)Oc1cn[c]cc1-c1ccccc1 + [H]", "bond_dissociation_enthalpy_kcal_per_mol": 108.1}
{"substituent": "methoxy", "molecule": "COc1cnccc1-c1ccccc1", "product": "COc1cn[c]cc1-c1ccccc1 + [H]", "bond_dissociation_enthalpy_kcal_per_mol": 108.1}
{"substituent": "mercapto", "molecule": "Sc1cnccc1-c1ccccc1", "product": "Sc1cn[c]cc1-c1ccccc1 + [H]", "bond_dissociation_enthalpy_kcal_per_mol": 108.2}
{"substituent": "chloro", "molecule": "Clc1cnccc1-c1ccccc1", "product": "Clc1cn[c]cc1-c1ccccc1 + [H]", "bond_dissociation_enthalpy_kcal_per_mol": 108.3}
{"substituent": "nitro", "molecule": "O=[N+]([O-])c1cnccc1-c1ccccc1", "product": "O=[N+]([O-])c1cn[c]cc1-c1ccccc1 + [H]", "bond_dissociation_enthalpy_kcal_per_mol": 108.4}
{"substituent": "hydroxy", "molecule": "Oc1cnccc1-c1ccccc1", "product": "Oc1cn[c]cc1-c1ccccc1 + [H]", "bond_dissociation_enthalpy_kcal_per_mol": 108.4}
{"substituent": "amino", "molecule": "Nc1cnccc1-c1ccccc1", "product": "Nc1cn[c]cc1-c1ccccc1 + [H]", "bond_dissociation_enthalpy_kcal_per_mol": 108.5}
{"substituent": "fluoro", "molecule": "Fc1cnccc1-c1ccccc1", "product": "Fc1cn[c]cc1-c1ccccc1 + [H]", "bond_dissociation_enthalpy_kcal_per_mol": 108.5}

{"substituent": "carbamoyl", "molecule": "COC(=O)c1cccc(C(=O)OCC(N)=O)c1", "product": "COC(=O)c1[c]c(C(=O)OCC(N)=O)ccc1 + [H]", "bond_dissociation_enthalpy_kcal_per_mol": 113.5}
{"substituent": "tert-butyl", "molecule": "COC(=O)c1cccc(C(=O)OCC(C)(C)C)c1", "product": "COC(=O)c1[c]c(C(=O)OCC(C)(C)C)ccc1 + [H]", "bond_dissociation_enthalpy_kcal_per_mol": 114.5}
{"substituent": "isopropyl", "molecule": "COC(=O)c1cccc(C(=O)OCC(C)C)c1", "product": "COC(=O)c1[c]c(C(=O)OCC(C)C)ccc1 + [H]", "bond_dissociation_enthalpy_kcal_per_mol": 114.6}
{"substituent": "ethyl", "molecule": "CCCOC(=O)c1cccc(C(=O)OC)c1", "product": "CCCOC(=O)c1[c]c(C(=O)OC)ccc1 + [H]", "bond_dissociation_enthalpy_kcal_per_mol": 114.6}
{"substituent": "cyclopropyl", "molecule": "COC(=O)c1cccc(C(=O)OCC2CC2)c1", "product": "COC(=O)c1[c]c(C(=O)OCC2CC2)ccc1 + [H]", "bond_dissociation_enthalpy_kcal_per_mol": 114.7}
{"substituent": "dimethylamino", "molecule": "COC(=O)c1cccc(C(=O)OCN(C)C)c1", "product": "COC(=O)c1[c]c(C(=O)OCN(C)C)ccc1 + [H]", "bond_dissociation_enthalpy_kcal_per_mol": 114.7}
{"substituent": "methyl", "molecule": "CCOC(=O)c1cccc(C(=O)OC)c1", "product": "CCOC(=O)c1[c]c(C(=O)OC)ccc1 + [H]", "bond_dissociation_enthalpy_kcal_per_mol": 114.7}
{"substituent": "H", "molecule": "COC(=O)c1cccc(C(=O)OC)c1", "product": "COC(=O)c1[c]c(C(=O)OC)ccc1 + [H]", "bond_dissociation_enthalpy_kcal_per_mol": 114.7}
{"substituent": "methoxy", "molecule": "COCOC(=O)c1cccc(C(=O)OC)c1", "product": "COCOC(=O)c1[c]c(C(=O)OC)ccc1 + [H]", "bond_dissociation_enthalpy_kcal_per_mol": 114.8}
{"substituent": "formyl", "molecule": "COC(=O)c1cccc(C(=O)OCC=O)c1", "product": "COC(=O)c1[c]c(C(=O)OCC=O)ccc1 + [H]", "bond_dissociation_enthalpy_kcal_per_mol": 114.8}
{"substituent": "amino", "molecule": "COC(=O)c1cccc(C(=O)OCN)c1", "product": "COC(=O)c1[c]c(C(=O)OCN)ccc1 + [H]", "bond_dissociation_enthalpy_kcal_per_mol": 114.8}
{"substituent": "vinyl", "molecule": "C=CCOC(=O)c1cccc(C(=O)OC)c1", "product": "C=CCOC(=O)c1[c]c(C(=O)OC)ccc1 + [H]", "bond_dissociation_enthalpy_kcal_per_mol": 114.8}
{"substituent": "carboxy", "molecule": "COC(=O)c1cccc(C(=O)OCC(=O)O)c1", "product": "COC(=O)c1[c]c(C(=O)OCC(=O)O)ccc1 + [H]", "bond_dissociation_enthalpy_kcal_per_mol": 114.8}
{"substituent": "methoxycarbonyl", "molecule": "COC(=O)COC(=O)c1cccc(C(=O)OC)c1", "product": "COC(=O)COC(=O)c1[c]c(C(=O)OC)ccc1 + [H]", "bond_dissociation_enthalpy_kcal_per_mol": 114.8}
{"substituent": "mercapto", "molecule": "COC(=O)c1cccc(C(=O)OCS)c1", "product": "COC(=O)c1[c]c(C(=O)OCS)ccc1 + [H]", "bond_dissociation_enthalpy_kcal_per_mol": 114.8}
{"substituent": "nitro", "molecule": "COC(=O)c1cccc(C(=O)OC[N+](=O)[O-])c1", "product": "COC(=O)c1[c]c(C(=O)OC[N+](=O)[O-])ccc1 + [H]", "bond_dissociation_enthalpy_kcal_per_mol": 114.8}
{"substituent": "fluoro", "molecule": "COC(=O)c1cccc(C(=O)OCF)c1", "product": "COC(=O)c1[c]c(C(=O)OCF)ccc1 + [H]", "bond_dissociation_enthalpy_kcal_per_mol": 114.8}
{"substituent": "acetyl", "molecule": "COC(=O)c1cccc(C(=O)OCC(C)=O)c1", "product": "COC(=O)c1[c]c(C(=O)OCC(C)=O)ccc1 + [H]", "bond_dissociation_enthalpy_kcal_per_mol": 114.8}
{"substituent": "bromo", "molecule": "COC(=O)c1cccc(C(=O)OCBr)c1", "product": "COC(=O)c1[c]c(C(=O)OCBr)ccc1 + [H]", "bond_dissociation_enthalpy_kcal_per_mol": 114.9}
{"substituent": "hydroxy", "molecule": "COC(=O)c1cccc(C(=O)OCO)c1", "product": "COC(=O)c1[c]c(C(=O)OCO)ccc1 + [H]", "bond_dissociation_enthalpy_kcal_per_mol": 114.9}
{"substituent": "ethynyl", "molecule": "C#CCOC(=O)c1cccc(C(=O)OC)c1", "product": "C#CCOC(=O)c1[c]c(C(=O)OC)ccc1 + [H]", "bond_dissociation_enthalpy_kcal_per_mol": 115.0}
{"substituent": "cyano", "molecule": "COC(=O)c1cccc(C(=O)OCC#N)c1", "product": "COC(=O)c1[c]c(C(=O)OCC#N)ccc1 + [H]", "bond_dissociation_enthalpy_kcal_per_mol": 115.0}
{"substituent": "hydroxymethyl", "molecule": "COC(=O)c1cccc(C(=O)OCCO)c1", "product": "COC(=O)c1[c]c(C(=O)OCCO)ccc1 + [H]", "bond_dissociation_enthalpy_kcal_per_mol": 115.0}
{"substituent": "trifluoromethyl", "molecule": "COC(=O)c1cccc(C(=O)OCC(F)(F)F)c1", "product": "COC(=O)c1[c]c(C(=O)OCC(F)(F)F)ccc1 + [H]", "bond_dissociation_enthalpy_kcal_per_mol": 115.0}
{"substituent": "acetamido", "molecule": "COC(=O)c1cccc(C(=O)OCNC(C)=O)c1", "product": "COC(=O)c1[c]c(C(=O)OCNC(C)=O)ccc1 + [H]", "bond_dissociation_enthalpy_kcal_per_mol": 115.1}
{"substituent": "acetoxy", "molecule": "COC(=O)c1cccc(C(=O)OCOC(C)=O)c1", "product": "COC(=O)c1[c]c(C(=O)OCOC(C)=O)ccc1 + [H]", "bond_dissociation_enthalpy_kcal_per_mol": 115.1}
{"substituent": "methylsulfonyl", "molecule": "COC(=O)c1cccc(C(=O)OCS(C)(=O)=O)c1", "product": "COC(=O)c1[c]c(C(=O)OCS(C)(=O)=O)ccc1 + [H]", "bond_dissociation_enthalpy_kcal_per_mol": 115.2}
{"substituent": "aminomethyl", "molecule": "COC(=O)c1cccc(C(=O)OCCN)c1", "product": "COC(=O)c1[c]c(C(=O)OCCN)ccc1 + [H]", "bond_dissociation_enthalpy_kcal_per_mol": 115.3}
{"substituent": "methylthio", "molecule": "COC(=O)c1cccc(C(=O)OCSC)c1", "product": "COC(=O)c1[c]c(C(=O)OCSC)ccc1 + [H]", "bond_dissociation_enthalpy_kcal_per_mol": 115.3}
{"substituent": "chloro", "molecule": "COC(=O)c1cccc(C(=O)OCCl)c1", "product": "COC(=O)c1[c]c(C(=O)OCCl)ccc1 + [H]", "bond_dissociation_enthalpy_kcal_per_mol": 116.0}

## Hydrolysis of the C(=O)-N bond with O

{"substituent": "fluoro", "molecule": "O=C(CC1CC1)NCF", "product": "NCF + O=C(O)CC1CC1", "reaction_enthalpy_kcal_per_mol": -0.4}
{"substituent": "chloro", "molecule": "O=C(CC1CC1)NCCl", "product": "NCCl + O=C(O)CC1CC1", "reaction_enthalpy_kcal_per_mol": 2.4}
{"substituent": "bromo", "molecule": "O=C(CC1CC1)NCBr", "product": "NCBr + O=C(O)CC1CC1", "reaction_enthalpy_kcal_per_mol": 2.6}
{"substituent": "methoxy", "molecule": "COCNC(=O)CC1CC1", "product": "COCN + O=C(O)CC1CC1", "reaction_enthalpy_kcal_per_mol": 3.9}
{"substituent": "cyano", "molecule": "N#CCNC(=O)CC1CC1", "product": "N#CCN + O=C(O)CC1CC1", "reaction_enthalpy_kcal_per_mol": 4.2}
{"substituent": "trifluoromethyl", "molecule": "O=C(CC1CC1)NCC(F)(F)F", "product": "NCC(F)(F)F + O=C(O)CC1CC1", "reaction_enthalpy_kcal_per_mol": 4.4}
{"substituent": "phenoxy", "molecule": "O=C(CC1CC1)NCOc1ccccc1", "product": "NCOc1ccccc1 + O=C(O)CC1CC1", "reaction_enthalpy_kcal_per_mol": 4.7}
{"substituent": "acetoxy", "molecule": "CC(=O)OCNC(=O)CC1CC1", "product": "CC(=O)OCN + O=C(O)CC1CC1", "reaction_enthalpy_kcal_per_mol": 4.9}
{"substituent": "nitro", "molecule": "O=C(CC1CC1)NC[N+](=O)[O-]", "product": "NC[N+](=O)[O-] + O=C(O)CC1CC1", "reaction_enthalpy_kcal_per_mol": 5.0}
{"substituent": "ethynyl", "molecule": "C#CCNC(=O)CC1CC1", "product": "C#CCN + O=C(O)CC1CC1", "reaction_enthalpy_kcal_per_mol": 5.3}
{"substituent": "methylthio", "molecule": "CSCNC(=O)CC1CC1", "product": "CSCN + O=C(O)CC1CC1", "reaction_enthalpy_kcal_per_mol": 5.9}
{"substituent": "formyl", "molecule": "O=CCNC(=O)CC1CC1", "product": "NCC=O + O=C(O)CC1CC1", "reaction_enthalpy_kcal_per_mol": 6.0}
{"substituent": "mercapto", "molecule": "O=C(CC1CC1)NCS", "product": "NCS + O=C(O)CC1CC1", "reaction_enthalpy_kcal_per_mol": 6.1}
{"substituent": "2-furyl", "molecule": "O=C(CC1CC1)NCc1ccco1", "product": "NCc1ccco1 + O=C(O)CC1CC1", "reaction_enthalpy_kcal_per_mol": 6.1}
{"substituent": "carboxy", "molecule": "O=C(O)CNC(=O)CC1CC1", "product": "NCC(=O)O + O=C(O)CC1CC1", "reaction_enthalpy_kcal_per_mol": 6.2}
{"substituent": "vinyl", "molecule": "C=CCNC(=O)CC1CC1", "product": "C=CCN + O=C(O)CC1CC1", "reaction_enthalpy_kcal_per_mol": 6.3}
{"substituent": "hydroxy", "molecule": "O=C(CC1CC1)NCO", "product": "NCO + O=C(O)CC1CC1", "reaction_enthalpy_kcal_per_mol": 6.5}
{"substituent": "methoxycarbonyl", "molecule": "COC(=O)CNC(=O)CC1CC1", "product": "COC(=O)CN + O=C(O)CC1CC1", "reaction_enthalpy_kcal_per_mol": 6.6}
{"substituent": "methylsulfonyl", "molecule": "CS(=O)(=O)CNC(=O)CC1CC1", "product": "CS(=O)(=O)CN + O=C(O)CC1CC1", "reaction_enthalpy_kcal_per_mol": 6.6}
{"substituent": "dimethylamino", "molecule": "CN(C)CNC(=O)CC1CC1", "product": "CN(C)CN + O=C(O)CC1CC1", "reaction_enthalpy_kcal_per_mol": 6.6}
{"substituent": "acetyl", "molecule": "CC(=O)CNC(=O)CC1CC1", "product": "CC(=O)CN + O=C(O)CC1CC1", "reaction_enthalpy_kcal_per_mol": 6.7}
{"substituent": "phenyl", "molecule": "O=C(CC1CC1)NCc1ccccc1", "product": "NCc1ccccc1 + O=C(O)CC1CC1", "reaction_enthalpy_kcal_per_mol": 6.7}
{"substituent": "H", "molecule": "CNC(=O)CC1CC1", "product": "CN + O=C(O)CC1CC1", "reaction_enthalpy_kcal_per_mol": 6.8}
{"substituent": "hydroxymethyl", "molecule": "O=C(CC1CC1)NCCO", "product": "NCCO + O=C(O)CC1CC1", "reaction_enthalpy_kcal_per_mol": 6.8}
{"substituent": "cyclopropyl", "molecule": "O=C(CC1CC1)NCC1CC1", "product": "NCC1CC1 + O=C(O)CC1CC1", "reaction_enthalpy_kcal_per_mol": 6.8}
{"substituent": "amino", "molecule": "NCNC(=O)CC1CC1", "product": "NCN + O=C(O)CC1CC1", "reaction_enthalpy_kcal_per_mol": 6.8}
{"substituent": "methyl", "molecule": "CCNC(=O)CC1CC1", "product": "CCN + O=C(O)CC1CC1", "reaction_enthalpy_kcal_per_mol": 6.9}
{"substituent": "ethyl", "molecule": "CCCNC(=O)CC1CC1", "product": "CCCN + O=C(O)CC1CC1", "reaction_enthalpy_kcal_per_mol": 7.2}
{"substituent": "4-aminophenyl", "molecule": "Nc1ccc(CNC(=O)CC2CC2)cc1", "product": "NCc1ccc(N)cc1 + O=C(O)CC1CC1", "reaction_enthalpy_kcal_per_mol": 7.4}
{"substituent": "benzyl", "molecule": "O=C(CC1CC1)NCCc1ccccc1", "product": "NCCc1ccccc1 + O=C(O)CC1CC1", "reaction_enthalpy_kcal_per_mol": 7.5}
{"substituent": "aminomethyl", "molecule": "NCCNC(=O)CC1CC1", "product": "NCCN + O=C(O)CC1CC1", "reaction_enthalpy_kcal_per_mol": 7.6}
{"substituent": "isopropyl", "molecule": "CC(C)CNC(=O)CC1CC1", "product": "CC(C)CN + O=C(O)CC1CC1", "reaction_enthalpy_kcal_per_mol": 7.6}
{"substituent": "tert-butyl", "molecule": "CC(C)(C)CNC(=O)CC1CC1", "product": "CC(C)(C)CN + O=C(O)CC1CC1", "reaction_enthalpy_kcal_per_mol": 7.8}